Distorted molecules, calculated positions (Å) and forces (eV/Å, ±0.009). Atoms in the order of the SMILES, hydrogens last

CC(C)[C@H]1CCN([N+](=O)[O-])C(=O)C1

Energy above the relaxed shape: 0.718 eV

Positions:
C1 -2.903 -0.184 -0.227
C2 -1.620 0.632 -0.716
C3 -1.927 2.128 -0.551
C4 -0.345 0.235 0.079
C5 -0.058 -1.304 -0.120
C6 1.166 -1.657 0.728
N7 2.267 -0.863 0.357
N8 3.534 -1.272 0.819
O9 3.460 -2.191 1.704
O10 4.519 -0.795 0.360
C11 2.126 0.551 0.263
O12 3.028 1.284 0.655
C13 0.883 1.027 -0.396
H14 -2.778 -1.203 -0.431
H15 -3.732 0.232 -0.779
H16 -3.052 0.013 0.809
H17 -1.428 0.378 -1.756
H18 -2.837 2.385 -1.028
H19 -1.970 2.411 0.546
H20 -1.094 2.756 -1.014
H21 -0.517 0.352 1.114
H22 0.087 -1.500 -1.171
H23 -0.883 -1.908 0.153
H24 1.423 -2.722 0.494
H25 0.988 -1.636 1.747
H26 1.004 0.912 -1.456
H27 0.757 2.058 -0.117

Forces:
C1 1.702 2.264 -1.113
C2 -0.682 -0.254 1.485
C3 2.265 0.446 0.627
C4 -0.610 -1.707 -2.355
C5 0.878 2.103 0.459
C6 -0.791 -3.034 -2.431
N7 1.252 1.910 -0.931
N8 -1.117 -2.684 2.561
O9 0.498 1.770 -1.709
O10 0.459 0.224 -0.423
C11 2.337 0.769 0.651
O12 -1.573 -0.693 -0.563
C13 -0.884 -0.519 1.256
H14 -0.108 -1.434 -0.152
H15 -0.409 -0.178 -0.113
H16 -0.144 -0.050 0.857
H17 -0.085 0.119 -0.240
H18 -0.894 0.327 -0.373
H19 -0.078 -0.357 -1.184
H20 -1.145 -0.677 0.569
H21 -0.166 0.541 1.346
H22 0.465 -0.031 -0.376
H23 -0.753 -0.469 0.669
H24 -0.076 0.841 0.276
H25 -0.565 0.304 2.071
H26 0.026 0.041 -0.672
H27 0.199 0.426 -0.188

Bond to hydrogen, length, relaxed length, force on H away from its neighbour:
C1–H14 1.047 1.087 1.413
C1–H15 1.079 1.089 0.303
C1–H16 1.065 1.093 0.845
C2–H17 1.088 1.096 0.187
C3–H18 1.059 1.089 1.015
C3–H19 1.134 1.092 -1.232
C3–H20 1.141 1.088 -1.439
C4–H21 1.056 1.097 1.407
C5–H22 1.079 1.093 0.434
C5–H23 1.058 1.088 1.027
C6–H24 1.120 1.085 -0.875
C6–H25 1.035 1.092 2.143
C13–H26 1.073 1.096 0.662
C13–H27 1.075 1.086 0.336

C#C[C@H]1CO[C@@H](ON=O)C1

Energy above the relaxed shape: 1.823 eV

Positions:
C1 -2.247 1.949 -1.793
C2 -1.340 1.596 -1.070
C3 -0.071 1.109 -0.339
C4 -0.572 0.664 1.161
O5 0.487 -0.072 1.570
C6 1.099 -0.680 0.508
O7 0.656 -2.045 0.384
N8 1.374 -2.953 1.334
O9 0.816 -3.977 1.269
C10 0.743 0.012 -0.895
H11 -3.012 2.350 -2.376
H12 0.408 2.126 -0.073
H13 -1.282 -0.109 1.000
H14 -0.862 1.249 1.886
H15 2.213 -0.804 0.567
H16 1.505 0.301 -1.505
H17 0.069 -0.693 -1.350

Forces:
C1 0.961 -0.274 0.894
C2 1.632 -0.938 -0.196
C3 -3.972 5.309 2.152
C4 0.935 -3.875 -6.457
O5 3.845 -0.735 1.229
C6 2.277 -1.751 -1.721
O7 0.043 0.338 0.283
N8 -1.349 -0.049 -1.017
O9 0.788 0.095 0.549
C10 -2.743 -1.469 3.974
H11 -0.698 0.223 -0.438
H12 0.208 -1.739 -0.866
H13 -1.905 -0.116 -0.395
H14 -1.316 3.904 3.126
H15 -0.903 0.715 0.824
H16 2.238 0.567 -1.331
H17 -0.041 -0.207 -0.609

Bond to hydrogen, length, relaxed length, force on H away from its neighbour:
C1–H11 1.042 1.061 0.843
C3–H12 1.155 1.091 -1.644
C4–H13 1.062 1.091 1.418
C4–H14 0.976 1.086 5.055
C6–H15 1.122 1.086 -0.932
C10–H16 1.018 1.085 2.634
C10–H17 1.076 1.088 0.419